**Bond dissociation enthalpy by substituent (computed, gas phase, 298.15 K, from a machine-learned potential, ±0.02 eV)**

substituent,molecule,product,bond dissociation enthalpy (eV)
H,CC(C)=O (acetone),[CH3] + C[C]=O,3.651
benzyl,CC(=O)CCc1ccccc1,[CH3] + O=[C]CCc1ccccc1,3.668
methoxymethyl,COCCC(C)=O,COCC[C]=O + [CH3],3.683
4-fluorophenyl,CC(=O)Cc1ccc(F)cc1,[CH3] + O=[C]Cc1ccc(F)cc1,3.684
4-pyridyl,CC(=O)Cc1ccncc1,[CH3] + O=[C]Cc1ccncc1,3.688
trifluoromethyl,CC(=O)CC(F)(F)F,[CH3] + O=[C]CC(F)(F)F,3.705
acetoxy,CC(=O)COC(C)=O,[CH3] + CC(=O)OC[C]=O,3.709
difluoromethyl,CC(=O)CC(F)F,[CH3] + O=[C]CC(F)F,3.733

substituent,molecule,product,bond dissociation enthalpy (eV)
dimethylphosphino,C=CS(=O)(=O)CCP(C)C,C=C[S](=O)=O + [CH2]CP(C)C,3.083
difluoromethyl,C=CS(=O)(=O)CCC(F)F,C=C[S](=O)=O + [CH2]CC(F)F,3.097
methyl,C=CS(=O)(=O)CCC,C=C[S](=O)=O + [CH2]CC,3.136
isopropyl,C=CS(=O)(=O)CCC(C)C,C=C[S](=O)=O + [CH2]CC(C)C,3.142
oxiranyl,C=CS(=O)(=O)CCC1CO1,C=C[S](=O)=O + [CH2]CC1CO1,3.142
cyclobutyl,C=CS(=O)(=O)CCC1CCC1,C=C[S](=O)=O + [CH2]CC1CCC1,3.152
4-(trifluoromethyl)phenyl,C=CS(=O)(=O)CCc1ccc(C(F)(F)F)cc1,C=C[S](=O)=O + [CH2]Cc1ccc(C(F)(F)F)cc1,3.157
phenyl,C=CS(=O)(=O)CCc1ccccc1,C=C[S](=O)=O + [CH2]Cc1ccccc1,3.185

substituent,molecule,product,bond dissociation enthalpy (eV)
carboxy,O=C(O)CCC(=O)C(=O)O,O=C(O)C[CH]C(=O)C(=O)O + [H],3.993
dimethylamino,CN(C)C(=O)CCC(=O)O,CN(C)C(=O)[CH]CC(=O)O + [H],4.060
4-chlorophenyl,O=C(O)CCC(=O)c1ccc(Cl)cc1,O=C(O)C[CH]C(=O)c1ccc(Cl)cc1 + [H],4.065
methyl,CC(=O)CCC(=O)O,CC(=O)[CH]CC(=O)O + [H],4.067
benzyl,O=C(O)CCC(=O)Cc1ccccc1,O=C(O)C[CH]C(=O)Cc1ccccc1 + [H],4.070
methylthio,CSC(=O)CCC(=O)O,CSC(=O)[CH]CC(=O)O + [H],4.084
chloro,O=C(O)CCC(=O)Cl,O=C(Cl)[CH]CC(=O)O + [H],4.102
amino,NC(=O)CCC(=O)O,NC(=O)[CH]CC(=O)O + [H],4.105